Bonds broken and formed (calculated, isolated molecules, 298.15 K, bond dissociation enthalpies in kcal/mol, from a machine-learned potential, ±0.5 kcal/mol)

O=C1CCC(C(=O)O)CC1O + hydrogen ([H][H]) → O=C1CCC(C(=O)O)CC1 + water (O)
Broken: C-O in O=C1CCC(C(=O)O)CC1O 89.7, H-H in hydrogen ([H][H]) 104.1
Formed: C-H in O=C1CCC(C(=O)O)CC1 91.3, O-H in water (O) 118.6
ΔH = 193.8 - 209.9 = -16.1 kcal/mol

CC(C=[N+]=[N-])CC=O + hydrogen ([H][H]) → CC(C)C=[N+]=[N-] + formaldehyde (C=O)
Broken: C-C in CC(C=[N+]=[N-])CC=O 84.6, H-H in hydrogen ([H][H]) 104.1
Formed: C-H in CC(C)C=[N+]=[N-] 102.0, C-H in formaldehyde (C=O) 88.1
ΔH = 188.7 - 190.1 = -1.4 kcal/mol

O=CCC(=O)C1CO1 + chloromethane (CCl) → methyloxirane (CC1CO1) + O=CCC(=O)Cl
Broken: C-C in O=CCC(=O)C1CO1 89.2, C-Cl in chloromethane (CCl) 83.6
Formed: C-C in methyloxirane (CC1CO1) 96.7, C-Cl in O=CCC(=O)Cl 83.2
ΔH = 172.8 - 179.9 = -7.1 kcal/mol